Electron affinities of radicals (calculated, gas phase, 298.15 K, from a machine-learned potential, ±0.5 kcal/mol)

radical,anion,electron affinity (kcal/mol)
CN(C)N1CC[C](C#N)C1,CN(C)N1CC[C-](C#N)C1,29.6
[CH2]C(=O)NC1OC1c1ccc(N)cc1,[CH2-]C(=O)NC1OC1c1ccc(N)cc1,41.5
CC(=O)OC1NC(=O)[C]1C1CC1,CC(=O)OC1NC(=O)[C-]1C1CC1,42.5
CO[C]1CC(S(C)(=O)=O)OC1=O,CO[C-]1CC(S(C)(=O)=O)OC1=O,45.0
FC(F)C1[N]C1C(F)F,FC(F)C1[N-]C1C(F)F,47.7
CC(=O)NC1OC1c1ccc([NH])cc1,CC(=O)NC1OC1c1ccc([NH-])cc1,48.8
COCO[SiH2]c1ccc([NH])cc1,COCO[SiH2]c1ccc([NH-])cc1,50.2
[CH2]C(=O)OC1NC(=O)C1C1CC1,[CH2-]C(=O)OC1NC(=O)C1C1CC1,52.8
COC1C[C](S(C)(=O)=O)OC1=O,COC1C[C-](S(C)(=O)=O)OC1=O,53.9
CS(=O)(=O)[C](O)C(=O)OCC(F)(F)F,CS(=O)(=O)[C-](O)C(=O)OCC(F)(F)F,64.0
[CH2]S(=O)(=O)C1CC(OC)C(=O)O1,[CH2-]S(=O)(=O)C1CC(OC)C(=O)O1,64.5
CC(=O)[N]C1OC1c1ccc(N)cc1,CC(=O)[N-]C1OC1c1ccc(N)cc1,67.1
[CH2]S(=O)(=O)C(O)C(=O)OCC(F)(F)F,[CH2-]S(=O)(=O)C(O)C(=O)OCC(F)(F)F,68.6
C1=c2ncnnc2=C[N]1,c1nnc2c[n-]cc2n1,68.9
O=C(O)[CH]C(=O)CB(O)O,O=C(O)[CH-]C(=O)CB(O)O,73.1
CC(=O)OC1[N]C(=O)C1C1CC1,CC(=O)OC1[N-]C(=O)C1C1CC1,77.2
[NH]S(=O)(=O)CCCl,[NH-]S(=O)(=O)CCCl,82.3
O=C(O)CC(=O)[CH]B(O)O,O=C(O)CC(=O)[CH-]B(O)O,82.6
[O]C(=O)CC(=O)CB(O)O,O=C([O-])CC(=O)CB(O)O,100.9